# Computed geometry and vibrations (gas phase, Å, at the energy minimum)

## NN[C@H]1CSCN1, C3H9N3S

16
C3H9N3S
N 1.10 0.78 0.00
H 0.69 2.21 1.36
H -1.70 -0.48 0.92
H 1.39 0.88 1.94
H 0.28 0.19 -2.24
S -0.60 -1.89 -1.38
N -0.69 -0.46 0.85
H -1.47 0.26 -2.00
H 1.45 1.31 -0.79
C -0.53 -0.09 -1.57
H -0.72 -2.56 0.94
H 0.85 -1.82 0.55
C -0.31 0.50 -0.16
C -0.22 -1.76 0.41
N 1.42 1.53 1.17
H -0.93 1.40 -0.02

Vibrational wavenumbers, cm⁻¹: 57, 142, 228, 272, 311, 377, 506, 566, 671, 713, 752, 808, 830, 886, 942, 982, 992, 1009, 1080, 1128, 1177, 1208, 1231, 1252, 1293, 1320, 1327, 1401, 1472, 1483, 1497, 1518, 1694, 2969, 3068, 3098, 3124, 3162, 3409, 3528, 3551, 3566
Zero-point energy: 362.5 kJ/mol
Entropy at 298.15 K (vibrations below 60 cm^-1 counted as 60): 354.5 J/(mol K)
Rotational constants (GHz): 4.601, 1.521, 1.336

## C#Cc1ccc2ccc(NC(C)=O)cc2n1, C13H10N2O

26
C13H10N2O
H -0.34 0.83 -4.74
C -0.55 0.20 -0.98
C 1.20 -0.67 3.54
C 0.81 0.47 -2.97
H -1.65 -0.07 0.83
H 1.32 -1.38 5.53
C 1.75 -0.19 0.59
C 1.87 0.05 -0.75
H 1.78 0.51 -3.45
O 2.40 -0.66 3.35
C -3.79 0.94 -4.40
H -0.69 -0.51 2.84
C -2.79 0.78 -3.74
H 2.62 -0.33 1.21
C 0.74 0.24 -1.57
N 0.27 -0.48 2.55
N -1.70 0.37 -1.69
H -4.67 1.07 -4.98
C -1.58 0.59 -2.99
H 2.86 0.08 -1.21
C 0.46 -0.23 1.18
C -0.34 0.65 -3.68
C -0.66 -0.04 0.40
C 0.60 -0.87 4.91
H 0.39 0.11 5.35
H -0.33 -1.43 4.87

Vibrational wavenumbers, cm⁻¹: 16, 28, 62, 86, 100, 144, 159, 214, 262, 302, 306, 384, 405, 425, 450, 478, 509, 542, 545, 613, 632, 638, 642, 649, 660, 689, 706, 788, 791, 809, 822, 868, 883, 941, 967, 987, 999, 1006, 1026, 1058, 1136, 1164, 1205, 1225, 1239, 1268, 1299, 1330, 1368, 1398, 1412, 1435, 1478, 1484, 1497, 1542, 1561, 1615, 1641, 1672, 1768, 2169, 3053, 3127, 3171, 3182, 3183, 3184, 3216, 3258, 3462, 3632
Zero-point energy: 520.2 kJ/mol
Entropy at 298.15 K (vibrations below 60 cm^-1 counted as 60): 494.3 J/(mol K)
Rotational constants (GHz): 1.618, 0.241, 0.210

## CC(C)[C@]1(NCc2ncc(B(O)O)s2)CCCO1, C11H19BN2O3S

37
C11H19BN2O3S
C -1.19 -2.73 0.68
H 1.47 -0.78 -6.00
C 0.87 -0.52 1.07
C -0.06 1.55 -1.18
N 0.90 2.42 -1.35
H 0.73 1.69 3.53
H -2.37 0.27 0.71
H 2.61 0.38 2.04
H -0.17 -2.90 0.34
H -3.37 -1.35 1.50
H 3.04 1.94 -4.87
H -1.90 2.11 -0.33
H 1.23 -1.48 1.45
C -1.01 1.58 -0.02
H 1.54 1.53 1.24
C -0.62 -0.37 1.44
O 1.07 -0.53 -5.16
C 0.71 0.71 3.06
H -1.61 -3.68 0.99
C 1.11 1.12 -3.27
H -0.64 -2.09 2.65
C -2.68 -1.57 2.32
H 1.03 -0.52 -0.01
H 1.00 -0.05 3.79
S -0.21 0.39 -2.44
O -0.62 0.48 2.61
H -3.02 -2.50 2.78
O 2.68 1.17 -5.31
H 2.39 2.82 -2.79
H -2.76 -0.77 3.07
N -1.41 0.24 0.39
C 1.57 0.61 1.81
C -1.25 -1.72 1.82
H -1.76 -2.37 -0.18
H -0.55 2.16 0.78
B 1.65 0.58 -4.63
C 1.56 2.17 -2.52

Vibrational wavenumbers, cm⁻¹: 26, 30, 39, 50, 79, 91, 109, 120, 167, 189, 207, 222, 246, 260, 274, 317, 325, 328, 366, 399, 443, 466, 476, 483, 496, 534, 559, 583, 608, 617, 642, 652, 676, 689, 751, 772, 810, 845, 882, 896, 904, 932, 941, 956, 970, 987, 996, 1017, 1029, 1043, 1079, 1087, 1091, 1127, 1144, 1179, 1186, 1196, 1215, 1221, 1231, 1265, 1278, 1291, 1302, 1335, 1347, 1353, 1360, 1383, 1388, 1397, 1405, 1419, 1423, 1483, 1490, 1495, 1500, 1502, 1511, 1516, 1523, 1532, 1535, 1563, 2998, 3023, 3032, 3039, 3041, 3059, 3068, 3084, 3100, 3102, 3112, 3122, 3122, 3130, 3140, 3190, 3563, 3861, 3895
Zero-point energy: 810.7 kJ/mol
Entropy at 298.15 K (vibrations below 60 cm^-1 counted as 60): 579.4 J/(mol K)
Rotational constants (GHz): 0.741, 0.207, 0.185

## Cc1cccc(C(=O)CC(F)(F)F)c1, C10H9F3O

23
C10H9F3O
C -2.05 -1.80 0.12
C 0.05 0.01 -0.03
C -3.10 -0.54 2.04
H -2.87 -2.51 0.18
O 1.16 1.96 0.69
H -4.04 -0.98 1.70
H 2.73 -0.14 -0.94
C 1.14 1.02 -0.07
C -0.97 0.18 0.91
H -3.27 0.51 2.25
C -1.05 -1.99 -0.82
H -2.82 -1.03 2.97
C -2.03 -0.72 1.00
H -1.08 -2.84 -1.49
C 2.24 0.82 -1.10
F 2.82 3.10 -1.34
H 1.81 0.81 -2.10
F 3.95 1.93 0.09
C 0.01 -1.09 -0.90
H 0.78 -1.24 -1.63
F 4.22 1.61 -2.03
C 3.30 1.88 -1.08
H -0.92 1.04 1.56

Vibrational wavenumbers, cm⁻¹: 14, 26, 45, 98, 114, 146, 189, 213, 235, 333, 357, 374, 414, 469, 475, 532, 538, 541, 612, 628, 692, 703, 789, 793, 873, 889, 918, 926, 964, 999, 1004, 1017, 1058, 1068, 1123, 1142, 1149, 1193, 1206, 1280, 1307, 1320, 1322, 1347, 1410, 1420, 1460, 1466, 1497, 1504, 1526, 1635, 1654, 1758, 3042, 3074, 3111, 3126, 3134, 3177, 3193, 3194, 3209
Zero-point energy: 448.7 kJ/mol
Entropy at 298.15 K (vibrations below 60 cm^-1 counted as 60): 475.8 J/(mol K)
Rotational constants (GHz): 1.808, 0.308, 0.277

## CC(=O)N[C@H]1CC[C@H](S)C1, C7H13NOS

23
C7H13NOS
C -0.66 0.56 -0.13
H 0.71 0.32 -3.88
S -1.36 1.33 2.94
C 0.88 -0.38 -1.82
C 0.36 1.12 0.87
H 0.34 2.21 0.93
H 1.24 -1.36 -3.66
H 1.36 0.81 0.56
H -0.53 1.02 -2.20
C 0.03 0.43 2.19
C -0.34 -0.98 1.75
H 2.35 -0.05 -3.31
H -1.02 -1.60 -0.23
C -1.16 -0.78 0.47
H 0.87 0.45 2.89
H -1.51 1.25 -0.21
H 0.58 -1.51 1.51
N -0.13 0.45 -1.49
C 1.31 -0.35 -3.27
H -1.65 0.43 3.89
H -0.88 -1.54 2.51
O 1.43 -1.11 -1.00
H -2.22 -0.70 0.70

Vibrational wavenumbers, cm⁻¹: 47, 60, 89, 102, 150, 200, 214, 277, 334, 363, 390, 426, 470, 599, 620, 645, 684, 738, 803, 853, 882, 920, 936, 960, 991, 1010, 1034, 1060, 1092, 1104, 1132, 1187, 1203, 1236, 1276, 1292, 1294, 1320, 1335, 1349, 1359, 1403, 1407, 1480, 1480, 1485, 1495, 1501, 1559, 1736, 2702, 3057, 3057, 3064, 3074, 3088, 3102, 3110, 3122, 3136, 3143, 3147, 3668
Zero-point energy: 514.7 kJ/mol
Entropy at 298.15 K (vibrations below 60 cm^-1 counted as 60): 436.1 J/(mol K)
Rotational constants (GHz): 3.044, 0.589, 0.564